Bond lengths and angles, computed (gas phase, atoms numbered as in the SMILES, hydrogens last)

**N/C=C(\CN)C1CC1**

bond: length (Å)
- N1-C2: 1.391
- C2=C3: 1.343
- C3-C4: 1.508
- C4-N5: 1.472
- C3-C6: 1.484
- C6-C7: 1.511
- C7-C8: 1.505
- C8-C6: 1.499

angle: value (degrees)
- N1-C2-C3: 124.7
- C2-C3-C4: 121.1
- C2-C3-C6: 122.2
- C4-C3-C6: 116.6
- C3-C4-N5: 111.9
- C3-C6-C7: 119.6
- C3-C6-C8: 121.9
- C7-C6-C8: 60.0
- C6-C7-C8: 59.6
- C7-C8-C6: 60.4

**C[Si](C)(C)C/C(S)=N\O**

bond: length (Å)
- C1-Si2: 1.862
- Si2-C3: 1.867
- Si2-C4: 1.865
- Si2-C5: 1.898
- C5-C6: 1.487
- C6-S7: 1.761
- C6=N8: 1.280
- N8-O9: 1.416

angle: value (degrees)
- C1-Si2-C3: 110.7
- C1-Si2-C4: 110.0
- C1-Si2-C5: 110.1
- C3-Si2-C4: 110.1
- C3-Si2-C5: 106.5
- C4-Si2-C5: 109.5
- Si2-C5-C6: 114.0
- C5-C6-S7: 116.1
- C5-C6-N8: 126.8
- S7-C6-N8: 117.1
- C6-N8-O9: 110.5

**Cc1ccc(CC(=O)/C=C(/O)C2CCC2)cc1**

bond: length (Å)
- C1-C2: 1.502
- C2:C3: 1.392
- C3:C4: 1.392
- C4:C5: 1.391
- C5-C6: 1.507
- C6-C7: 1.522
- C7=O8: 1.223
- C7-C9: 1.459
- C9=C10: 1.349
- C10-O11: 1.353
- C10-C12: 1.493
- C12-C13: 1.550
- C13-C14: 1.543
- C14-C15: 1.545
- C5:C16: 1.396
- C16:C17: 1.387
- C17:C2: 1.396
- C15-C12: 1.549

angle: value (degrees)
- C1-C2-C3: 121.2
- C1-C2-C17: 120.7
- C3-C2-C17: 118.1
- C2-C3-C4: 121.0
- C3-C4-C5: 120.8
- C4-C5-C6: 121.7
- C4-C5-C16: 118.4
- C6-C5-C16: 119.9
- C5-C6-C7: 110.1
- C6-C7-O8: 120.2
- C6-C7-C9: 115.2
- O8-C7-C9: 124.6
- C7-C9-C10: 124.2
- C9-C10-O11: 117.2

**Cc1ccc(CC(=O)/C=C(\O)C2CCC2)cc1**

bond: length (Å)
- C1-C2: 1.503
- C2:C3: 1.391
- C3:C4: 1.393
- C4:C5: 1.390
- C5-C6: 1.509
- C6-C7: 1.513
- C7=O8: 1.240
- C7-C9: 1.442
- C9=C10: 1.363
- C10-O11: 1.327
- C10-C12: 1.484
- C12-C13: 1.551
- C13-C14: 1.543
- C14-C15: 1.543
- C5:C16: 1.396
- C16:C17: 1.387
- C17:C2: 1.397
- C15-C12: 1.551

angle: value (degrees)
- C1-C2-C3: 121.2
- C1-C2-C17: 120.7
- C3-C2-C17: 118.1
- C2-C3-C4: 121.0
- C3-C4-C5: 120.7
- C4-C5-C6: 121.5
- C4-C5-C16: 118.5
- C6-C5-C16: 120.0
- C5-C6-C7: 110.0
- C6-C7-O8: 119.8
- C6-C7-C9: 118.0
- O8-C7-C9: 122.2
- C7-C9-C10: 120.9
- C9-C10-O11: 122.1